Reaction enthalpies from bond strengths, computed (gas phase, 298.15 K, bond dissociation enthalpies in kJ/mol, ±2 kJ/mol):

CC(=O)Nc1nc(C(=O)O)co1 + [H][H] (hydrogen) -> O=CO (formic acid) + CC(=O)Nc1ncco1
Broken: C-C in CC(=O)Nc1nc(C(=O)O)co1 465, H-H in [H][H] (hydrogen) 435
Formed: C-H in O=CO (formic acid) 412, C-H in CC(=O)Nc1ncco1 499
ΔH = 900 - 911 = -11 kJ/mol